# Computed bonds broken and formed (isolated molecules, 298.15 K, bond dissociation enthalpies in kJ/mol, ±3 kJ/mol)

COC(=O)C(NC(=O)c1ccccc1)C(=O)O + CCl → COC(C)=O + O=C(NC(Cl)C(=O)O)c1ccccc1
Broken: C-C in COC(=O)C(NC(=O)c1ccccc1)C(=O)O 317, C-Cl in CCl 350
Formed: C-C in COC(C)=O 395, C-Cl in O=C(NC(Cl)C(=O)O)c1ccccc1 271
ΔH = 667 - 666 = 1 kJ/mol

c1ccc(Cc2coc(C3CC3)n2)cc1 + OO → Oc1coc(C2CC2)n1 + OCc1ccccc1
Broken: C-C in c1ccc(Cc2coc(C3CC3)n2)cc1 414, O-O in OO 210
Formed: C-O in Oc1coc(C2CC2)n1 492, C-O in OCc1ccccc1 340
ΔH = 624 - 832 = -208 kJ/mol